Interaction energies of ON1CCCO1 and c1ccccc1 (benzene), N···C (computed, gas phase, molecules kept rigid in the shapes that they have in contact, zero with the same shapes far apart, ±0.4 kJ/mol)

distance (Å)  interaction energy (kJ/mol)
2.92          -9
3.12          -18
3.32          -20
3.52          -18
3.72          -16
4.02          -12
4.32          -9
4.82          -5
5.32          -3
6.32          -1
7.32          -1
9.32          0